**Computed effects of one substituent (gas phase, 298.15 K, machine-learned potential, ±2 kJ/mol)**

**Bond dissociation enthalpy**

substituent	molecule	product	bond dissociation enthalpy (kJ/mol)
difluoromethyl	CC(O)CC(F)F	C[CH]CC(F)F + [OH]	402.6
tert-butyl	CC(O)CC(C)(C)C	C[CH]CC(C)(C)C + [OH]	391.9
methoxy	COCC(C)O	C[CH]COC + [OH]	409.9
chloro	CC(O)CCl	C[CH]CCl + [OH]	399.1
phenyl	CC(O)Cc1ccccc1	C[CH]Cc1ccccc1 + [OH]	407.0
isopropenyl	C=C(C)CC(C)O	C=C(C)C[CH]C + [OH]	405.8
2-oxopropyl	CC(=O)CCC(C)O	C[CH]CCC(C)=O + [OH]	404.7
benzyl	CC(O)CCc1ccccc1	C[CH]CCc1ccccc1 + [OH]	402.7
dimethylamino	CC(O)CN(C)C	C[CH]CN(C)C + [OH]	409.3
carboxymethyl	CC(O)CCC(=O)O	C[CH]CCC(=O)O + [OH]	404.8
ethynyl	C#CCC(C)O	C#CC[CH]C + [OH]	408.4
H	2-propanol, CC(C)O	C[CH]C + [OH]	398.9

substituent,molecule,product,bond dissociation enthalpy (kJ/mol)
acetamido,CC(=O)NC(Br)NC(=O)c1ccccc1,CC(=O)N[C](Br)NC(=O)c1ccccc1 + [H],397.3
vinyl,C=CC(Br)NC(=O)c1ccccc1,C=C[C](Br)NC(=O)c1ccccc1 + [H],365.1
carbamoyl,NC(=O)C(Br)NC(=O)c1ccccc1,NC(=O)[C](Br)NC(=O)c1ccccc1 + [H],377.3
chloro,O=C(NC(Cl)Br)c1ccccc1,O=C(N[C](Cl)Br)c1ccccc1 + [H],406.0
carboxy,O=C(NC(Br)C(=O)O)c1ccccc1,O=C(O)[C](Br)NC(=O)c1ccccc1 + [H],377.0
H,O=C(NCBr)c1ccccc1,O=C(N[CH]Br)c1ccccc1 + [H],399.2
cyclopropyl,O=C(NC(Br)C1CC1)c1ccccc1,O=C(N[C](Br)C1CC1)c1ccccc1 + [H],401.0
fluoro,O=C(NC(F)Br)c1ccccc1,O=C(N[C](F)Br)c1ccccc1 + [H],419.0
nitro,O=C(NC(Br)[N+](=O)[O-])c1ccccc1,O=C(N[C](Br)[N+](=O)[O-])c1ccccc1 + [H],385.0
formyl,O=CC(Br)NC(=O)c1ccccc1,O=C[C](Br)NC(=O)c1ccccc1 + [H],361.2
acetoxy,CC(=O)OC(Br)NC(=O)c1ccccc1,CC(=O)O[C](Br)NC(=O)c1ccccc1 + [H],420.9
methoxy,COC(Br)NC(=O)c1ccccc1,CO[C](Br)NC(=O)c1ccccc1 + [H],404.8

**Deprotonation enthalpy**

substituent,molecule,product,deprotonation enthalpy (kJ/mol)
cyano,N#CCNC(=O)c1cccc(C#N)c1,N#C[CH-]NC(=O)c1cccc(C#N)c1,1467.0
methylsulfonyl,CS(=O)(=O)CNC(=O)c1cccc(C#N)c1,CS(=O)(=O)[CH-]NC(=O)c1cccc(C#N)c1,1472.6
formyl,N#Cc1cccc(C(=O)NCC=O)c1,N#Cc1cccc(C(=O)N[CH-]C=O)c1,1423.7
nitro,N#Cc1cccc(C(=O)NC[N+](=O)[O-])c1,N#Cc1cccc(C(=O)N[CH-][N+](=O)[O-])c1,1404.5
methoxycarbonyl,COC(=O)CNC(=O)c1cccc(C#N)c1,COC(=O)[CH-]NC(=O)c1cccc(C#N)c1,1463.9
acetyl,CC(=O)CNC(=O)c1cccc(C#N)c1,CC(=O)[CH-]NC(=O)c1cccc(C#N)c1,1435.5
carboxy,N#Cc1cccc(C(=O)NCC(=O)O)c1,N#Cc1cccc(C(=O)N[CH-]C(=O)O)c1,1450.7
carbamoyl,N#Cc1cccc(C(=O)NCC(N)=O)c1,N#Cc1cccc(C(=O)N[CH-]C(N)=O)c1,1473.1